Geometry and vibrations, calculated (isolated molecules, Å, at the energy minimum)

**NS(=O)(=O)[C@@H]1COC[C@@H]2NCC[C@@H]21, C7H14N2O3S**

27
NS(=O)(=O)[C@@H]1COC[C@@H]2NCC[C@@H]21 C7H14N2O3S
H 0.757 2.749 -1.907
H -1.447 -2.214 2.601
O -1.598 -3.300 0.410
O 2.092 -1.227 -0.581
H 0.309 3.221 0.731
C -0.302 -1.223 -0.426
H -2.218 -0.757 2.286
C -0.094 2.566 -0.040
H 0.102 0.916 1.360
C 2.154 0.189 -0.600
H 3.061 0.462 -1.134
H 2.231 0.576 0.422
S -1.716 -1.876 0.432
H 1.062 -2.749 0.259
H 1.097 -1.260 1.228
O -2.877 -1.211 -0.073
C -0.538 1.218 0.532
N 0.937 2.251 -1.050
C -0.370 0.283 -0.668
C 1.011 -1.665 0.214
H -1.188 0.480 -1.363
H -0.380 -1.731 -1.391
H 0.988 0.579 -2.351
N -1.501 -1.406 1.997
H -0.947 3.074 -0.497
H -1.564 1.252 0.893
C 0.938 0.803 -1.285

Vibrational wavenumbers, cm⁻¹: 44, 70, 112, 137, 180, 210, 219, 261, 284, 329, 357, 389, 429, 435, 496, 507, 569, 609, 630, 643, 657, 800, 808, 847, 858, 917, 938, 951, 975, 995, 1021, 1030, 1035, 1091, 1126, 1135, 1142, 1150, 1173, 1192, 1222, 1225, 1253, 1277, 1294, 1304, 1321, 1324, 1351, 1357, 1377, 1387, 1404, 1415, 1420, 1454, 1495, 1507, 1520, 1535, 1593, 3003, 3015, 3031, 3050, 3057, 3068, 3070, 3086, 3123, 3125, 3130, 3534, 3582, 3646
Zero-point energy: 143.4 kcal/mol
Entropy at 298.15 K (vibrations below 60 cm^-1 counted as 60): 453.0 J/(mol K)
Rotational constants (GHz): 1.250, 0.563, 0.452

**NS(=O)(=O)[C@@H]1COC[C@@H]2NCC[C@H]21, C7H14N2O3S**

27
NS(=O)(=O)[C@@H]1COC[C@@H]2NCC[C@H]21 C7H14N2O3S
S -0.676 -2.319 -0.277
H -0.045 -0.127 -2.581
N 0.359 2.569 -0.729
H -1.549 -0.435 1.732
H 1.622 1.281 0.421
H -1.145 1.941 1.490
H 1.532 0.033 -1.817
H -1.251 -3.862 1.212
C 0.504 1.945 -2.070
C -0.468 -0.581 1.831
H -0.278 -1.395 2.525
H 1.170 -1.161 0.525
C 0.512 0.423 -1.828
H -0.340 2.236 -2.695
O 0.036 -2.657 -1.469
O -2.086 -2.080 -0.293
H 0.194 -4.232 0.437
O 0.135 0.567 2.393
H -1.163 0.528 -0.491
H 1.015 3.326 -0.606
H 0.384 2.556 2.159
H 1.417 2.269 -2.572
N -0.387 -3.505 0.829
C 0.113 -0.900 0.444
C -0.088 0.325 -0.432
C 0.559 1.517 0.254
C -0.074 1.737 1.609

Vibrational wavenumbers, cm⁻¹: 45, 77, 96, 131, 175, 202, 228, 252, 294, 317, 355, 383, 412, 464, 475, 491, 548, 582, 611, 616, 648, 802, 836, 863, 897, 917, 940, 946, 957, 1007, 1027, 1055, 1074, 1090, 1119, 1138, 1151, 1168, 1181, 1190, 1205, 1223, 1247, 1253, 1284, 1305, 1322, 1331, 1349, 1355, 1388, 1395, 1401, 1422, 1426, 1446, 1502, 1506, 1514, 1536, 1592, 2943, 3011, 3012, 3029, 3043, 3059, 3072, 3084, 3113, 3131, 3137, 3537, 3560, 3650
Zero-point energy: 143.2 kcal/mol
Entropy at 298.15 K (vibrations below 60 cm^-1 counted as 60): 455.3 J/(mol K)
Rotational constants (GHz): 1.179, 0.573, 0.430

**CC(=O)[C@@H]1[C@@H]2CCC[C@@H]21, C8H12O**

21
CC(=O)[C@@H]1[C@@H]2CCC[C@@H]21 C8H12O
O 1.066 -1.363 -0.458
C -0.349 0.979 0.949
H 2.415 0.701 -2.317
C 1.349 -0.204 -0.695
H -0.311 1.915 1.486
H -1.020 -0.053 2.687
H -1.330 -1.065 -1.299
C -0.560 -0.303 1.731
H 0.379 -0.810 1.945
H 3.224 0.826 -0.764
H -2.783 -0.317 -0.657
C -1.042 0.875 -0.365
H 3.201 -0.739 -1.619
H -1.521 1.735 -0.810
C -1.722 -0.477 -0.470
C 0.481 0.940 -0.329
H 0.885 1.901 -0.618
H -2.446 -1.331 1.393
C 2.635 0.160 -1.396
H -1.055 -2.175 0.726
C -1.494 -1.194 0.880

Vibrational wavenumbers, cm⁻¹: 48, 97, 136, 182, 184, 302, 351, 406, 597, 632, 681, 708, 736, 759, 799, 886, 887, 910, 950, 979, 991, 1014, 1035, 1054, 1108, 1108, 1124, 1174, 1204, 1222, 1261, 1278, 1295, 1321, 1333, 1372, 1384, 1395, 1450, 1475, 1485, 1486, 1497, 1516, 1755, 3040, 3054, 3060, 3070, 3102, 3104, 3110, 3141, 3158, 3163, 3177, 3189
Zero-point energy: 115.7 kcal/mol
Entropy at 298.15 K (vibrations below 60 cm^-1 counted as 60): 383.4 J/(mol K)
Rotational constants (GHz): 2.954, 1.342, 1.238